Computed conformers (gas phase, atoms numbered as in the SMILES, hydrogens last, ±0.4 kJ/mol)

CO/C(COC(F)(F)F)=N/CCc1ccccc1:

| conformer | shape | ΔE (kJ/mol) |
| --- | --- | --- |
| 1 | C1-O2-C3-C4 179°; O2-C3-C4-O5 121°; C3-C4-O5-C6 -79°; C4-O5-C6-F7 -60°; C3-N10-C11-C12 -104° | 0.00 |
| 2 | C1-O2-C3-C4 179°; O2-C3-C4-O5 117°; C3-C4-O5-C6 173°; C4-O5-C6-F7 60°; C3-N10-C11-C12 106° | 4.58 |
| 3 | C1-O2-C3-C4 -178°; O2-C3-C4-O5 116°; C3-C4-O5-C6 -78°; C4-O5-C6-F7 -176°; C3-N10-C11-C12 133° | 5.49 |
| 4 | C1-O2-C3-C4 -179°; O2-C3-C4-O5 -119°; C3-C4-O5-C6 -170°; C4-O5-C6-F7 -178°; C3-N10-C11-C12 149° | 9.08 |
| 5 | C1-O2-C3-C4 -179°; O2-C3-C4-O5 -126°; C3-C4-O5-C6 82°; C4-O5-C6-F7 -58°; C3-N10-C11-C12 140° | 10.09 |

CO/C(COC(F)(F)F)=N/CNC(C)=O:

| conformer | shape | ΔE (kJ/mol) |
| --- | --- | --- |
| 1 | C1-O2-C3-C4 178°; O2-C3-C4-O5 121°; C3-C4-O5-C6 -81°; C4-O5-C6-F7 59°; C3-N10-C11-N12 -116° | 0.00 |
| 2 | C1-O2-C3-C4 178°; O2-C3-C4-O5 113°; C3-C4-O5-C6 174°; C4-O5-C6-F7 -63°; C3-N10-C11-N12 -117° | 0.62 |
| 3 | C1-O2-C3-C4 -177°; O2-C3-C4-O5 84°; C3-C4-O5-C6 -157°; C4-O5-C6-F7 -174°; C3-N10-C11-N12 72° | 8.52 |
| 4 | C1-O2-C3-C4 179°; O2-C3-C4-O5 123°; C3-C4-O5-C6 -179°; C4-O5-C6-F7 61°; C3-N10-C11-N12 100° | 17.82 |

CO/C(COC(F)(F)F)=N\CP(C)C:

| conformer | shape | ΔE (kJ/mol) |
| --- | --- | --- |
| 1 | C1-O2-C3-C4 20°; O2-C3-C4-O5 56°; C3-C4-O5-C6 94°; C4-O5-C6-F7 62°; C3-N10-C11-P12 -101° | 0.00 |
| 2 | C1-O2-C3-C4 4°; O2-C3-C4-O5 66°; C3-C4-O5-C6 -170°; C4-O5-C6-F7 -176°; C3-N10-C11-P12 176° | 6.18 |
| 3 | C1-O2-C3-C4 16°; O2-C3-C4-O5 59°; C3-C4-O5-C6 72°; C4-O5-C6-F7 -68°; C3-N10-C11-P12 161° | 6.79 |

CO/C(COC(F)(F)F)=N\C[Si](C)(C)C:

| conformer | shape | ΔE (kJ/mol) |
| --- | --- | --- |
| 1 | C1-O2-C3-C4 -20°; O2-C3-C4-O5 -57°; C3-C4-O5-C6 -86°; C4-O5-C6-F7 -178°; C3-N10-C11-Si12 94° | 0.00 |
| 2 | C1-O2-C3-C4 19°; O2-C3-C4-O5 63°; C3-C4-O5-C6 -170°; C4-O5-C6-F7 -56°; C3-N10-C11-Si12 93° | 0.49 |
| 3 | C1-O2-C3-C4 22°; O2-C3-C4-O5 55°; C3-C4-O5-C6 73°; C4-O5-C6-F7 174°; C3-N10-C11-Si12 94° | 2.08 |
| 4 | C1-O2-C3-C4 -3°; O2-C3-C4-O5 58°; C3-C4-O5-C6 68°; C4-O5-C6-F7 173°; C3-N10-C11-Si12 94° | 3.60 |

CO/C(COC(F)(F)F)=N/Cc1ccco1:

| conformer | shape | ΔE (kJ/mol) |
| --- | --- | --- |
| 1 | C1-O2-C3-C4 180°; O2-C3-C4-O5 -46°; C3-C4-O5-C6 -82°; C4-O5-C6-F7 179°; C3-N10-C11-C12 87° | 0.00 |
| 2 | C1-O2-C3-C4 179°; O2-C3-C4-O5 -101°; C3-C4-O5-C6 -172°; C4-O5-C6-F7 -58°; C3-N10-C11-C12 88° | 1.21 |
| 3 | C1-O2-C3-C4 -178°; O2-C3-C4-O5 -120°; C3-C4-O5-C6 -176°; C4-O5-C6-F7 61°; C3-N10-C11-C12 148° | 1.50 |
| 4 | C1-O2-C3-C4 178°; O2-C3-C4-O5 129°; C3-C4-O5-C6 -83°; C4-O5-C6-F7 57°; C3-N10-C11-C12 -151° | 1.96 |
| 5 | C1-O2-C3-C4 -177°; O2-C3-C4-O5 -136°; C3-C4-O5-C6 83°; C4-O5-C6-F7 63°; C3-N10-C11-C12 60° | 2.51 |

CO/C(COc1ccccc1)=N/CB(O)O:

| conformer | shape | ΔE (kJ/mol) |
| --- | --- | --- |
| 1 | C1-O2-C3-C4 -179°; O2-C3-C4-O5 -121°; C3-C4-O5-C6 -175°; C4-O5-C6-C7 176°; C3-N12-C13-B14 -99° | 0.00 |
| 2 | C1-O2-C3-C4 179°; O2-C3-C4-O5 124°; C3-C4-O5-C6 171°; C4-O5-C6-C7 -171°; C3-N12-C13-B14 94° | 6.68 |
| 3 | C1-O2-C3-C4 180°; O2-C3-C4-O5 21°; C3-C4-O5-C6 69°; C4-O5-C6-C7 -175°; C3-N12-C13-B14 102°; hydrogen bond O16-H···N12 2.25 Å | 14.92 |
| 4 | C1-O2-C3-C4 179°; O2-C3-C4-O5 109°; C3-C4-O5-C6 178°; C4-O5-C6-C7 180°; C3-N12-C13-B14 -86° | 15.27 |
| 5 | C1-O2-C3-C4 178°; O2-C3-C4-O5 -8°; C3-C4-O5-C6 -73°; C4-O5-C6-C7 0°; C3-N12-C13-B14 -89° | 25.69 |